Computed enthalpies of isomers of C5H7NO4S (isolated molecules, 298.15 K, ±0.5 kcal/mol):

isomer	relative enthalpy (kcal/mol)
CS(=O)(=O)/N=C/C=C/C(=O)O	0.0
CS(=O)(=O)/C=C/C=C/[N+](=O)[O-]	80.5
C[S@@](=O)[C@H](C=O)/C=C/[N+](=O)[O-]	87.8
CSCC(=O)C(=O)C[N+](=O)[O-]	59.8
CS(=O)(=O)CC#CC[N+](=O)[O-]	94.8
CS/C=N/OC(=O)CC(=O)O	7.5
CS(=O)(=O)CC(=O)OCC#N	0.6
CS(=O)(=O)COC(=O)CC#N	0.1